Conformers, computed (gas phase, atoms numbered as in the SMILES, hydrogens last, from a machine-learned potential, ±0.1 kcal/mol):

C1=C[C@H](c2ccccc2)[C@@H](c2ccco2)CC1

conformer,shape,relative energy (kcal/mol)
1,C2-C3-C4-C5 -43°; C3-C10-C11-C12 -116°,0.00
2,C2-C3-C4-C5 -26°; C3-C10-C11-C12 10°,1.14
3,C2-C3-C4-C5 150°; C3-C10-C11-C12 -132°,2.63

C1=C[C@H](c2ccccc2)[C@@H](c2ccncc2)CC1

conformer,shape,relative energy (kcal/mol)
1,C2-C3-C4-C5 -45°; C3-C10-C11-C12 -108°,0.00
2,C2-C3-C4-C5 152°; C3-C10-C11-C12 25°,1.51

C1=C[C@H](c2ccco2)[C@H](Oc2ccccc2)CC1

conformer,shape,relative energy (kcal/mol)
1,C2-C3-C4-C5 -28°; C3-C9-O10-C11 74°; C9-O10-C11-C12 8°,0.00
2,C2-C3-C4-C5 131°; C3-C9-O10-C11 67°; C9-O10-C11-C12 -165°,0.21
3,C2-C3-C4-C5 -32°; C3-C9-O10-C11 161°; C9-O10-C11-C12 -2°,0.62
4,C2-C3-C4-C5 -13°; C3-C9-O10-C11 168°; C9-O10-C11-C12 -13°,0.62
5,C2-C3-C4-C5 127°; C3-C9-O10-C11 161°; C9-O10-C11-C12 177°,1.13

C1=C[C@H](c2ccco2)[C@@H](c2ccccc2)CC1

conformer,shape,relative energy (kcal/mol)
1,C2-C3-C4-C5 118°; C3-C9-C10-C11 73°,0.00
2,C2-C3-C4-C5 -39°; C3-C9-C10-C11 -103°,0.53
3,C2-C3-C4-C5 -18°; C3-C9-C10-C11 -154°,0.57
4,C2-C3-C4-C5 121°; C3-C9-C10-C11 -152°,1.71

C1=C[C@H](c2ccco2)[C@@H](c2ccco2)CC1

conformer,shape,relative energy (kcal/mol)
1,C2-C3-C4-C5 122°; C3-C9-C10-C11 -116°,0.00
2,C2-C3-C4-C5 -16°; C3-C9-C10-C11 15°,0.05
3,C2-C3-C4-C5 -32°; C3-C9-C10-C11 -115°,0.43
4,C2-C3-C4-C5 -64°; C3-C9-C10-C11 9°,1.09
5,C2-C3-C4-C5 -19°; C3-C9-C10-C11 -132°,1.46

C1=C[C@H](c2ccco2)[C@@H](c2ccncc2)CC1

conformer,shape,relative energy (kcal/mol)
1,C2-C3-C4-C5 122°; C3-C9-C10-C11 -105°,0.00
2,C2-C3-C4-C5 -36°; C3-C9-C10-C11 -109°,0.50
3,C2-C3-C4-C5 -114°; C3-C9-C10-C11 -131°,1.02